## Computed bond dissociation enthalpies (isolated molecules, 298.15 K, some bonds left out, from a machine-learned potential, ±0.5 kcal/mol)

### CC(C)(C)CNCCl

| bond | radicals formed | bond dissociation enthalpy (kcal/mol) |
| --- | --- | --- |
| C-C | C[C](C)C + [CH2]NCCl | 81.6 |
| C-Cl | [CH2]NCC(C)(C)C + [Cl] | 82.1 |
| C-N | CC(C)(C)C[NH] + [CH2]Cl | 85.7 |
| C-C | [CH3] + C[C](C)CNCCl | 87.5 |
| C-N | [CH2]C(C)(C)C + [NH]CCl | 87.8 |
| C-H | CC(C)(C)[CH]NCCl + [H] | 94.4 |
| C-H | CC(C)(C)CN[CH]Cl + [H] | 96.3 |
| N-H | CC(C)(C)C[N]CCl + [H] | 98.4 |
| C-H | [CH2]C(C)(C)CNCCl + [H] | 101.7 |

### CC(C)(C)CNCF

| bond | radicals formed | bond dissociation enthalpy (kcal/mol) |
| --- | --- | --- |
| C-C | C[C](C)C + [CH2]NCF | 81.4 |
| C-N | [CH2]C(C)(C)C + [NH]CF | 86.6 |
| C-C | [CH3] + C[C](C)CNCF | 87.5 |
| C-N | CC(C)(C)C[NH] + [CH2]F | 91.2 |
| C-H | CC(C)(C)[CH]NCF + [H] | 94.4 |
| N-H | CC(C)(C)C[N]CF + [H] | 98.3 |
| C-H | CC(C)(C)CN[CH]F + [H] | 99.1 |
| C-H | [CH2]C(C)(C)CNCF + [H] | 102.3 |
| C-F | [CH2]NCC(C)(C)C + [F] | 112.5 |

### CC(C)(C)CNCN

| bond | radicals formed | bond dissociation enthalpy (kcal/mol) |
| --- | --- | --- |
| C-N | CC(C)(C)C[NH] + [CH2]N | 77.4 |
| C-C | C[C](C)C + [CH2]NCN | 79.6 |
| C-N | [CH2]NCC(C)(C)C + [NH2] | 80.9 |
| C-N | [CH2]C(C)(C)C + [NH]CN | 82.6 |
| C-C | [CH3] + C[C](C)CNCN | 87.6 |
| C-H | CC(C)(C)CN[CH]N + [H] | 91.3 |
| C-H | CC(C)(C)[CH]NCN + [H] | 92.5 |
| N-H | CC(C)(C)C[N]CN + [H] | 92.9 |
| N-H | CC(C)(C)CNC[NH] + [H] | 99.9 |
| C-H | [CH2]C(C)(C)CNCN + [H] | 101.9 |

### CC(C)(C)CNCO

| bond | radicals formed | bond dissociation enthalpy (kcal/mol) |
| --- | --- | --- |
| C-C | C[C](C)C + [CH2]NCO | 79.1 |
| C-N | CC(C)(C)C[NH] + [CH2]O | 83.7 |
| C-N | [CH2]C(C)(C)C + [NH]CO | 84.1 |
| C-C | [CH3] + C[C](C)CNCO | 87.5 |
| C-O | [CH2]NCC(C)(C)C + [OH] | 91.5 |
| C-H | CC(C)(C)[CH]NCO + [H] | 92.0 |
| C-H | CC(C)(C)CN[CH]O + [H] | 94.6 |
| N-H | CC(C)(C)C[N]CO + [H] | 94.9 |
| C-H | [CH2]C(C)(C)CNCO + [H] | 102.6 |
| O-H | CC(C)(C)CNC[O] + [H] | 104.9 |

### CC(C)CNCBr

| bond | radicals formed | bond dissociation enthalpy (kcal/mol) |
| --- | --- | --- |
| C-Br | [CH2]NCC(C)C + [Br] | 68.6 |
| C-C | C[CH]C + [CH2]NCBr | 82.5 |
| C-N | CC(C)C[NH] + [CH2]Br | 87.8 |
| C-N | [CH2]C(C)C + [NH]CBr | 88.4 |
| C-C | [CH3] + C[CH]CNCBr | 88.7 |
| C-H | CC(C)[CH]NCBr + [H] | 93.9 |
| C-H | C[C](C)CNCBr + [H] | 97.1 |
| C-H | CC(C)CN[CH]Br + [H] | 97.2 |
| N-H | CC(C)C[N]CBr + [H] | 99.3 |
| C-H | [CH2]C(C)CNCBr + [H] | 101.5 |

### CC(C)CNCC(=O)O

| bond | radicals formed | bond dissociation enthalpy (kcal/mol) |
| --- | --- | --- |
| C-H | CC(C)CN[CH]C(=O)O + [H] | 78.1 |
| C-N | CC(C)C[NH] + [CH2]C(=O)O | 78.5 |
| C-C | C[CH]C + [CH2]NCC(=O)O | 80.9 |
| C-N | [CH2]C(C)C + [NH]CC(=O)O | 83.4 |
| C-C | [CH2]NCC(C)C + O=[C]O | 84.8 |
| C-C | [CH3] + C[CH]CNCC(=O)O | 88.6 |
| C-H | CC(C)[CH]NCC(=O)O + [H] | 92.5 |
| N-H | CC(C)C[N]CC(=O)O + [H] | 94.2 |
| C-H | C[C](C)CNCC(=O)O + [H] | 97.1 |
| C-H | [CH2]C(C)CNCC(=O)O + [H] | 101.5 |
| C-O | CC(C)CNC[C]=O + [OH] | 108.6 |

### CC(C)CNCC(C)C

| bond | radicals formed | bond dissociation enthalpy (kcal/mol) |
| --- | --- | --- |
| C-C | C[CH]C + [CH2]NCC(C)C | 79.9 |
| C-N | [CH2]C(C)C + CC(C)C[NH] | 82.2 |
| C-C | [CH3] + C[CH]CNCC(C)C | 88.6 |
| C-H | CC(C)[CH]NCC(C)C + [H] | 92.0 |
| N-H | CC(C)C[N]CC(C)C + [H] | 92.8 |
| C-H | C[C](C)CNCC(C)C + [H] | 96.7 |
| C-H | [CH2]C(C)CNCC(C)C + [H] | 101.6 |

### CC(C)CNCC(N)=O

| bond | radicals formed | bond dissociation enthalpy (kcal/mol) |
| --- | --- | --- |
| C-N | CC(C)C[NH] + [CH2]C(N)=O | 80.9 |
| C-C | [CH2]NCC(C)C + N[C]=O | 81.3 |
| C-C | C[CH]C + [CH2]NCC(N)=O | 81.7 |
| C-N | [CH2]C(C)C + [NH]CC(N)=O | 82.8 |
| C-H | CC(C)CN[CH]C(N)=O + [H] | 85.9 |
| C-C | [CH3] + C[CH]CNCC(N)=O | 88.5 |
| N-H | CC(C)C[N]CC(N)=O + [H] | 93.3 |
| C-H | CC(C)[CH]NCC(N)=O + [H] | 93.7 |
| C-H | C[C](C)CNCC(N)=O + [H] | 97.8 |
| C-N | CC(C)CNC[C]=O + [NH2] | 99.8 |
| C-H | [CH2]C(C)CNCC(N)=O + [H] | 101.5 |
| N-H | CC(C)CNCC([NH])=O + [H] | 114.0 |